Bond lengths and angles of O=[N+]([O-])c1ccc(/C=C\[C@H]2C[C@H]2F)cc1 (computed, isolated molecules, atoms numbered as in the SMILES, hydrogens last)

| bond | length (Å) |
| --- | --- |
| O1=N2 | 1.222 |
| N2-O3 | 1.223 |
| N2-C4 | 1.467 |
| C4:C5 | 1.386 |
| C5:C6 | 1.386 |
| C6:C7 | 1.400 |
| C7-C8 | 1.471 |
| C8=C9 | 1.341 |
| C9-C10 | 1.472 |
| C10-C11 | 1.526 |
| C11-C12 | 1.479 |
| C12-F13 | 1.366 |
| C7:C14 | 1.400 |
| C14:C15 | 1.387 |
| C15:C4 | 1.386 |
| C12-C10 | 1.501 |
| C5-H16 | 1.078 |
| C6-H17 | 1.081 |
| C8-H18 | 1.083 |
| C9-H19 | 1.083 |
| C10-H20 | 1.080 |
| C11-H21 | 1.080 |
| C11-H22 | 1.079 |
| C12-H23 | 1.079 |
| C14-H24 | 1.080 |
| C15-H25 | 1.078 |

| angle | value (degrees) |
| --- | --- |
| O1-N2-O3 | 124.7 |
| O1-N2-C4 | 117.6 |
| O3-N2-C4 | 117.6 |
| N2-C4-C5 | 118.9 |
| N2-C4-C15 | 118.9 |
| C5-C4-C15 | 122.2 |
| C4-C5-C6 | 118.4 |
| C5-C6-C7 | 121.2 |
| C6-C7-C8 | 119.3 |
| C6-C7-C14 | 118.6 |
| C8-C7-C14 | 122.1 |
| C7-C8-C9 | 126.9 |
| C8-C9-C10 | 126.6 |
| C9-C10-C11 | 117.9 |